# Geometry (computed, isolated molecules, Å, at the energy minimum)

## Nc1ccc(CSC(=O)CCF)cc1, C10H12FNOS

Rotational constants (GHz): 1.140, 0.262, 0.237

26
Nc1ccc(CSC(=O)CCF)cc1
S 0.8321 1.0899 1.9426
H 1.5540 -0.9052 3.7680
C -0.8622 0.0427 -2.5192
C -2.1328 0.6080 -2.4156
C 1.5017 -0.5225 1.6614
H -3.3376 2.0271 -1.3423
H 1.1280 -0.0368 -1.7334
H -4.0741 0.3978 -2.9619
C -0.0681 1.3840 -0.6676
F 2.0774 -3.4512 3.8412
N -3.1424 0.2674 -3.3189
O 2.0253 -0.8571 0.6241
H 3.3018 -2.3581 2.6807
H 0.3055 -1.7685 2.8868
C 1.0237 1.7885 0.2746
C 1.3479 -1.4476 2.8451
H 2.0153 -3.2404 1.8411
H -1.5387 2.6925 0.1910
H 1.0380 2.8657 0.4326
H -0.6685 -0.6993 -3.2831
H -3.0352 -0.6448 -3.7299
C 0.1536 0.4246 -1.6525
C 2.2545 -2.6506 2.7218
C -1.3395 1.9495 -0.5713
C -2.3595 1.5718 -1.4296
H 2.0000 1.4727 -0.0857

## Cc1ccc2nc[nH]c2c1, C8H8N2

Rotational constants (GHz): 3.527, 1.061, 0.820

18
Cc1ccc2nc[nH]c2c1
C -0.5468 -0.2371 0.8686
C -2.7373 -0.7305 -0.2524
H 1.1053 0.5050 -2.6138
C -1.2828 -0.3505 -0.3029
N 2.7222 0.7873 -0.2982
N 1.7787 0.3618 1.6869
H -3.3685 0.1565 -0.1828
H 3.8225 0.9606 1.4989
C 2.8990 0.7360 0.9923
C 1.3936 0.4260 -0.4795
H 1.7022 0.2671 2.6819
C -0.6736 -0.0796 -1.5458
H -3.0300 -1.2728 -1.1497
H -2.9518 -1.3588 0.6103
C 0.7847 0.1550 0.7545
H -1.2698 -0.1826 -2.4429
H -0.9990 -0.4483 1.8290
C 0.6512 0.3049 -1.6545

## CC[C@@]1(OC(F)(F)F)[C@@H]2CCCC[C@]2(C#N)[C@H]1OCN, C13H19F3N2O2

Rotational constants (GHz): 0.410, 0.323, 0.251

39
CC[C@@]1(OC(F)(F)F)[C@@H]2CCCC[C@]2(C#N)[C@H]1OCN
H 0.7836 0.0517 -4.1555
H -3.0276 0.0774 -0.8084
C -1.2606 1.7303 -1.6297
H -2.1165 1.6312 3.0971
H 4.0201 0.4515 1.3637
C -2.2812 0.1727 -0.0191
O 0.8076 -0.1237 -2.1619
H 1.2036 -2.2519 -3.6796
C 0.0745 1.1487 0.4407
C -2.7745 1.0512 1.1226
C 2.3096 -0.1571 0.1996
C -1.7459 1.0573 2.2475
H -0.5585 2.7432 1.6861
H -0.8237 -0.1646 -3.4437
N 0.2606 -1.8941 -3.7209
H -0.3279 -2.4524 -3.1210
O 0.2987 -1.0912 1.2992
H -2.9485 2.0693 0.7617
C 2.9351 0.4538 1.4474
F -0.1704 -3.0614 2.0376
C -0.9799 0.7161 -0.6238
H 0.7310 1.8891 -0.0183
C 0.7996 -0.2050 0.2647
F 1.8989 -2.5011 1.9540
H -3.7299 0.6732 1.4864
C 0.7174 -2.3609 1.3455
H 2.7068 -1.1550 0.0145
F 0.8412 -2.9259 0.1372
C 0.2126 -0.5021 -3.4173
C -0.4216 1.6634 1.7849
H -1.5914 0.0340 2.5915
H 2.6169 1.4881 1.5767
C 0.0096 -0.4211 -1.0615
H 0.3515 1.5127 2.5393
H -0.4700 -1.3971 -1.1522
H 2.5606 0.4359 -0.6783
N -1.4872 2.5402 -2.4252
H -2.0899 -0.8273 0.3737
H 2.6658 -0.0991 2.3448

## COc1ccc(CC[C@@H](Cl)OC(C)=O)cc1, C12H15ClO3

Rotational constants (GHz): 0.713, 0.255, 0.226

31
COc1ccc(CC[C@@H](Cl)OC(C)=O)cc1
C 1.9519 -1.0669 -0.3793
O -1.3667 -0.8164 2.5862
C 0.4234 -0.6381 4.1881
C 0.6603 -0.1897 -2.3634
H 1.3788 -0.1611 3.9833
H 1.1235 -0.9558 -2.9731
O -1.7575 2.4539 -2.8263
O 0.6438 -1.7372 2.1273
H -3.0930 3.9472 -2.7392
C -0.2352 -1.0466 2.9075
H 2.0080 -3.0966 0.3849
H -3.0024 2.9777 -1.2522
H -0.2311 0.0320 4.7332
H -0.5182 0.5901 -3.9873
C -0.2568 0.6688 -2.9418
H 2.3719 -0.6409 0.5319
H 0.6342 1.0188 0.7862
H -0.9987 2.5418 -0.2065
Cl -0.6365 -3.8334 1.2234
C 0.3900 0.9126 -0.2636
C -0.8673 1.6618 -2.1720
C 0.1347 -2.2477 0.9146
C 1.0018 -0.0853 -1.0105
C -2.4239 3.4351 -2.0564
C 1.2841 -2.4067 -0.0498
H 0.6191 -1.5287 4.7825
H 0.8914 -2.8632 -0.9584
H -0.6544 -1.6011 0.5450
H -1.7186 4.1522 -1.6328
H 2.7854 -1.2627 -1.0554
C -0.5419 1.7862 -0.8261

## COc1ccc([C@@H](C)O[N+](=O)[O-])cc1, C9H11NO4

Rotational constants (GHz): 1.382, 0.362, 0.338

25
COc1ccc([C@@H](C)O[N+](=O)[O-])cc1
H -0.0545 3.2587 0.9248
O 2.2075 2.0650 0.5661
C -0.7487 -1.3439 -0.8722
C 0.2995 0.6920 -0.0770
C 0.2946 3.2146 -0.1049
O 4.0725 1.1477 1.1857
H -0.9523 -2.0156 -1.6910
H 0.3952 -0.0090 -2.0943
O -1.9589 -2.6901 0.7516
C -0.9191 -0.7248 1.4545
H -2.8681 -4.3830 0.1781
H 0.9064 4.0904 -0.3099
H 0.0554 1.0843 2.0248
C 0.0125 -0.1980 -1.0998
H -1.2845 -0.9541 2.4448
H 1.4721 1.9252 -1.3648
H -2.8432 -3.1237 -1.0749
C -0.1739 0.4121 1.2087
C -1.2159 -1.6068 0.4113
C 1.0827 1.9436 -0.3491
N 3.2388 1.1471 0.3242
C -2.2687 -3.6050 -0.2819
H -1.3632 -4.0437 -0.7038
O 3.1862 0.4955 -0.6889
H -0.5723 3.2216 -0.7621

## CO/C(=N/O)[C@@H]1CC[C@@H]2NCN[C@@]21C(F)F, C9H15F2N3O2

Rotational constants (GHz): 0.719, 0.477, 0.399

31
CO/C(=N/O)[C@@H]1CC[C@@H]2NCN[C@@]21C(F)F
F 2.7433 1.2429 -1.1085
C 2.1189 0.1046 -0.6972
N 0.1153 2.5337 0.8417
H -0.7795 3.1318 -0.9807
C -0.6436 -0.3187 1.7471
C 0.0822 2.5713 -0.6239
O 0.9809 -2.8503 -1.0212
H 1.1845 0.0150 2.8444
F 2.9525 -0.4836 0.2068
C 0.9589 1.3843 1.1936
N -0.3730 -2.5148 -1.2537
H -0.9642 -1.1322 2.3953
O -1.9918 -1.0752 -0.6139
H 2.0104 -0.5582 -1.5520
N -0.0241 1.1758 -1.0130
H 0.9922 2.9943 -1.0570
H 1.0930 -3.6098 -1.5959
H -2.9128 -2.7626 -1.3943
H 0.8818 -1.5145 0.8263
C -0.7330 -1.5433 -0.5049
C 0.1011 -0.8248 0.5083
C 0.3916 0.6052 2.3806
H 0.4939 3.3880 1.2298
H 2.0049 1.6612 1.3431
H -2.3647 -1.5778 -2.5916
H -1.5233 0.2523 1.4537
H -3.7669 -1.1998 -1.5467
C 0.7958 0.4435 -0.0413
H -0.9890 0.8897 -0.9001
H -0.0280 1.2729 3.1306
C -2.8072 -1.7010 -1.6054